## Calculated heats of reaction (isolated molecules, 298.15 K, ±0.8 kcal/mol)

| reaction | ΔH (kcal/mol) |
| --- | --- |
| CC(S)Oc1ccnn1CCO + methane, C ⇌ CC(S)Oc1ccnn1C + ethanol, CCO | 7.7 |
| CC(S)Oc1ccnn1CCO + chlorine, ClCl ⇌ CC(S)Oc1c(Cl)cnn1CCO + hydrogen chloride, Cl | -25.5 |
| CC(S)Oc1ccnn1CCO ⇌ C=Cn1nccc1OC(C)S + water, O | 10.1 |
| CC(S)Oc1ccnn1CCO + nitric acid, O[N+](=O)[O-] ⇌ CC(S)Oc1c([N+](=O)[O-])cnn1CCO + water, O | -25.7 |
| CC(S)Oc1ccnn1CCO + chlorine, ClCl ⇌ CC(S)Oc1ccnn1C(Cl)CO + hydrogen chloride, Cl | -29.1 |
| CC(S)Oc1ccnn1CCO + chlorine, ClCl ⇌ CC(S)(Cl)Oc1ccnn1CCO + hydrogen chloride, Cl | -28.3 |
| CC(S)Oc1ccnn1CCO ⇌ CC(S)Oc1ccnn1CC=O + hydrogen, [H][H] | 21.9 |
| CC(S)Oc1ccnn1CCO + chlorine, ClCl ⇌ CC(S)Oc1cc(Cl)nn1CCO + hydrogen chloride, Cl | -27.8 |
| CC(S)c1ccc2nsnc2c1 + chlorine, ClCl ⇌ SC(CCl)c1ccc2nsnc2c1 + hydrogen chloride, Cl | -27.2 |
| CC(S)c1ccc2nsnc2c1 + nitric acid, O[N+](=O)[O-] ⇌ CC(S)c1ccc2nsnc2c1[N+](=O)[O-] + water, O | -22.8 |
| CC(S)c1ccc2nsnc2c1 + chlorine, ClCl ⇌ CC(S)c1cc2nsnc2cc1Cl + hydrogen chloride, Cl | -27.3 |
| CC(S)c1ccc2nsnc2c1 + chlorine, ClCl ⇌ CC(S)c1ccc2nsnc2c1Cl + hydrogen chloride, Cl | -27.0 |
| CC(S)c1ccc2nsnc2c1 + methane, C ⇌ CCS + Cc1ccc2nsnc2c1 | 3.9 |
| CC(S)c1ccc2nsnc2c1 + nitric acid, O[N+](=O)[O-] ⇌ CC(S)c1cc2nsnc2cc1[N+](=O)[O-] + water, O | -23.9 |
| CC(S)c1ccc2nsnc2c1 + chlorine, ClCl ⇌ CC(S)(Cl)c1ccc2nsnc2c1 + hydrogen chloride, Cl | -27.4 |